Conformers of O=C(CCCO)CN[C@H]1CC[C@@H](C(F)F)[C@H](C(F)(F)F)C1, computed (isolated molecules, atoms numbered as in the SMILES, hydrogens last, ±0.004 eV)

| conformer | shape | ΔE (eV) |
| --- | --- | --- |
| 1 | O1-C2-C3-C4 21°; C2-C3-C4-C5 79°; C3-C4-C5-O6 -50°; C4-C5-O6-H28 -50°; O1-C2-C7-N8 17°; N8 on C9 axial; C13 on C12 equatorial; C17 on C16 equatorial | 0.000 |
| 2 | O1-C2-C3-C4 15°; C2-C3-C4-C5 71°; C3-C4-C5-O6 59°; C4-C5-O6-H28 70°; O1-C2-C7-N8 16°; N8 on C9 axial; C13 on C12 equatorial; C17 on C16 equatorial | 0.097 |
| 3 | O1-C2-C3-C4 9°; C2-C3-C4-C5 -178°; C3-C4-C5-O6 -177°; C4-C5-O6-H28 -59°; O1-C2-C7-N8 12°; N8 on C9 axial; C13 on C12 equatorial; C17 on C16 equatorial | 0.124 |
| 4 | O1-C2-C3-C4 -107°; C2-C3-C4-C5 62°; C3-C4-C5-O6 -69°; C4-C5-O6-H28 87°; O1-C2-C7-N8 -121°; N8 on C9 equatorial; C13 on C12 axial; C17 on C16 axial; hydrogen bond O6-H···O1 2.30 Å | 0.131 |
| 5 | O1-C2-C3-C4 -11°; C2-C3-C4-C5 -180°; C3-C4-C5-O6 -179°; C4-C5-O6-H28 -180°; O1-C2-C7-N8 -18°; N8 on C9 equatorial; C13 on C12 axial; C17 on C16 axial | 0.134 |